Computed conformers (gas phase, atoms numbered as in the SMILES, hydrogens last, machine-learned potential, ±0.4 kJ/mol):

O=C(O)CNC(=S)NO

| conformer | shape | energy above the lowest (kJ/mol) |
| --- | --- | --- |
| 1 | O1-C2-O3-H10 0°; O1-C2-C4-N5 0°; C2-C4-N5-C6 -178°; C4-N5-C6-S7 -1°; N5-C6-N8-O9 -23° | 0.00 |
| 2 | O1-C2-O3-H10 -1°; O1-C2-C4-N5 14°; C2-C4-N5-C6 79°; C4-N5-C6-S7 8°; N5-C6-N8-O9 23° | 6.72 |
| 3 | O1-C2-O3-H10 3°; O1-C2-C4-N5 -164°; C2-C4-N5-C6 75°; C4-N5-C6-S7 5°; N5-C6-N8-O9 -21° | 11.49 |
| 4 | O1-C2-O3-H10 0°; O1-C2-C4-N5 177°; C2-C4-N5-C6 -180°; C4-N5-C6-S7 0°; N5-C6-N8-O9 23° | 11.61 |
| 5 | O1-C2-O3-H10 1°; O1-C2-C4-N5 4°; C2-C4-N5-C6 -171°; C4-N5-C6-S7 -5°; N5-C6-N8-O9 171° | 12.67 |

CN(C)N1C[C@@H](CN)CC1=O

| conformer | shape | energy above the lowest (kJ/mol) |
| --- | --- | --- |
| 1 | C1-N2-N4-C5 110°; C5-C6-C7-N8 -65°; C6-C7-N8-H23 171° | 0.00 |
| 2 | C1-N2-N4-C5 126°; C5-C6-C7-N8 -59°; C6-C7-N8-H23 -68° | 0.85 |
| 3 | C1-N2-N4-C5 108°; C5-C6-C7-N8 178°; C6-C7-N8-H23 72° | 1.75 |
| 4 | C1-N2-N4-C5 126°; C5-C6-C7-N8 -176°; C6-C7-N8-H23 175° | 2.46 |
| 5 | C1-N2-N4-C5 -109°; C5-C6-C7-N8 -178°; C6-C7-N8-H23 59° | 3.38 |

CNc1ccccc1C(=O)N[C@@H]1C[C@@H]2CCOCC[C@@H]2[C@@H](N)C1

| conformer | shape | energy above the lowest (kJ/mol) |
| --- | --- | --- |
| 1 | C1-N2-C3-C4 -9°; C7-C8-C9-O10 152°; C8-C9-N11-C12 179°; C9-N11-C12-C13 -83°; C20-C21-N22-H47 -173°; N11 on C12 equatorial; C15 on C14 equatorial; C19 on C20 axial; N22 on C21 axial; hydrogen bond N2-H···O10 1.90 Å | 0.00 |
| 2 | C1-N2-C3-C4 -11°; C7-C8-C9-O10 151°; C8-C9-N11-C12 178°; C9-N11-C12-C13 64°; C20-C21-N22-H47 57°; N11 on C12 equatorial; C15 on C14 equatorial; C19 on C20 axial; N22 on C21 axial; hydrogen bond N2-H···O10 1.91 Å | 2.94 |
| 3 | C1-N2-C3-C4 9°; C7-C8-C9-O10 -152°; C8-C9-N11-C12 -179°; C9-N11-C12-C13 -160°; C20-C21-N22-H47 175°; N11 on C12 equatorial; C15 on C14 equatorial; C19 on C20 axial; N22 on C21 axial; hydrogen bond N2-H···O10 1.90 Å | 3.16 |
| 4 | C1-N2-C3-C4 -10°; C7-C8-C9-O10 150°; C8-C9-N11-C12 178°; C9-N11-C12-C13 -84°; C20-C21-N22-H47 -179°; N11 on C12 equatorial; C15 on C14 equatorial; C19 on C20 axial; N22 on C21 axial; hydrogen bond N2-H···O10 1.91 Å | 5.00 |
| 5 | C1-N2-C3-C4 10°; C7-C8-C9-O10 -154°; C8-C9-N11-C12 -179°; C9-N11-C12-C13 -161°; C20-C21-N22-H47 -61°; hydrogen bond N2-H···O10 1.89 Å | 8.19 |

CNc1ccccc1C(=O)N[C@@H]1C[C@@H]2CCOCC[C@@H]2[C@H](N)C1

| conformer | shape | energy above the lowest (kJ/mol) |
| --- | --- | --- |
| 1 | C1-N2-C3-C4 -10°; C7-C8-C9-O10 153°; C8-C9-N11-C12 -179°; C9-N11-C12-C13 -82°; C20-C21-N22-H47 61°; N11 on C12 equatorial; C15 on C14 equatorial; C19 on C20 axial; N22 on C21 equatorial; hydrogen bond N2-H···O10 1.90 Å | 0.00 |
| 2 | C1-N2-C3-C4 -11°; C7-C8-C9-O10 151°; C8-C9-N11-C12 179°; C9-N11-C12-C13 -83°; C20-C21-N22-H47 60°; N11 on C12 equatorial; C15 on C14 equatorial; C19 on C20 axial; N22 on C21 equatorial; hydrogen bond N2-H···O10 1.91 Å | 1.11 |
| 3 | C1-N2-C3-C4 -10°; C7-C8-C9-O10 151°; C8-C9-N11-C12 178°; C9-N11-C12-C13 -83°; C20-C21-N22-H47 174°; N11 on C12 equatorial; C15 on C14 equatorial; C19 on C20 axial; N22 on C21 equatorial; hydrogen bond N2-H···O10 1.91 Å | 12.00 |
| 4 | C1-N2-C3-C4 10°; C7-C8-C9-O10 -154°; C8-C9-N11-C12 180°; C9-N11-C12-C13 -157°; C20-C21-N22-H47 61°; N11 on C12 equatorial; C15 on C14 equatorial; C19 on C20 axial; N22 on C21 equatorial; hydrogen bond N2-H···O10 1.89 Å | 12.23 |
| 5 | C1-N2-C3-C4 -10°; C7-C8-C9-O10 155°; C8-C9-N11-C12 -179°; C9-N11-C12-C13 -76°; C20-C21-N22-H47 51°; N11 on C12 equatorial; C15 on C14 equatorial; C19 on C20 axial; N22 on C21 equatorial; hydrogen bond N2-H···O10 1.89 Å | 14.57 |

CNc1ccccc1C(=O)N[C@@H]1C[C@H]2CCOCC[C@@H]2[C@H](N)C1

| conformer | shape | energy above the lowest (kJ/mol) |
| --- | --- | --- |
| 1 | C1-N2-C3-C4 11°; C7-C8-C9-O10 -151°; C8-C9-N11-C12 180°; C9-N11-C12-C13 -137°; C20-C21-N22-H47 63°; hydrogen bond N2-H···O10 1.91 Å | 0.00 |
| 2 | C1-N2-C3-C4 -10°; C7-C8-C9-O10 154°; C8-C9-N11-C12 -178°; C9-N11-C12-C13 -78°; C20-C21-N22-H47 174°; hydrogen bond N2-H···O10 1.90 Å | 1.00 |
| 3 | C1-N2-C3-C4 -10°; C7-C8-C9-O10 156°; C8-C9-N11-C12 -178°; C9-N11-C12-C13 -72°; C20-C21-N22-H47 -59°; hydrogen bond N2-H···O10 1.88 Å | 3.73 |
| 4 | C1-N2-C3-C4 10°; C7-C8-C9-O10 -157°; C8-C9-N11-C12 179°; C9-N11-C12-C13 -162°; C20-C21-N22-H47 173°; hydrogen bond N2-H···O10 1.87 Å | 6.34 |
| 5 | C1-N2-C3-C4 8°; C7-C8-C9-O10 -153°; C8-C9-N11-C12 179°; C9-N11-C12-C13 -156°; C20-C21-N22-H47 176°; hydrogen bond N2-H···O10 1.90 Å | 6.36 |

CS[C@@H]1C[C@@H](C#N)C(=O)O1

| conformer | shape | energy above the lowest (kJ/mol) |
| --- | --- | --- |
| 1 | C1-S2-C3-C4 174° | 0.00 |
| 2 | C1-S2-C3-C4 -173° | 4.48 |
| 3 | C1-S2-C3-C4 59° | 9.14 |
| 4 | C1-S2-C3-C4 -76° | 12.11 |
| 5 | C1-S2-C3-C4 -75° | 19.06 |